Computed reaction energies (isolated molecules, 298.15 K, from a machine-learned potential, ±2 kJ/mol):

{"reaction": "C=NOC(=O)CC=O + methanol, CO → C=NOC(=O)CC(O)OC", "type": "addition of methanol to the carbonyl group", "reaction_enthalpy_kj_per_mol": -62.7, "delta_g_kj_per_mol": -7.4}
{"reaction": "C=NOC(=O)CC=O + hydrogen, [H][H] → CNOC(=O)CC=O", "type": "hydrogenation of the C=N bond", "reaction_enthalpy_kj_per_mol": -91.9, "delta_g_kj_per_mol": -57.3}
{"reaction": "C=NOC(=O)CC=O + methane, C → C=NOC(=O)CC + formaldehyde, C=O", "type": "exchange of groups with methane", "reaction_enthalpy_kj_per_mol": 31.8, "delta_g_kj_per_mol": 26.6}
{"reaction": "C=NOC(=O)CC=O + hydrogen, [H][H] → C=NOC(=O)CCO", "type": "hydrogenation of the C=O bond", "reaction_enthalpy_kj_per_mol": -89.5, "delta_g_kj_per_mol": -51.5}
{"reaction": "C=NOC(=O)CC=O + methane, C → C=NOC=O + propanal, CCC=O", "type": "exchange of groups with methane", "reaction_enthalpy_kj_per_mol": 20.1, "delta_g_kj_per_mol": 11.3}
{"reaction": "C=NOC(=O)CC=O + hydrogen peroxide, OO → C=NOC(=O)CC(=O)O + water, O", "type": "oxidation of the C(=O)-H group with hydrogen peroxide", "reaction_enthalpy_kj_per_mol": -369.3, "delta_g_kj_per_mol": -362.9}
{"reaction": "C=NOC(=O)CC=O + hydroxylamine, NO → C=NOC(=O)CC=NO + water, O", "type": "oxime formation", "reaction_enthalpy_kj_per_mol": -58.0, "delta_g_kj_per_mol": -53.1}
{"reaction": "C=NOC(=O)CC=O + methylamine, CN → C=NOC(=O)CC=NC + water, O", "type": "imine formation with methylamine", "reaction_enthalpy_kj_per_mol": -25.8, "delta_g_kj_per_mol": -22.9}
{"reaction": "O=S(=O)(CBr)NCO → O=CNS(=O)(=O)CBr + hydrogen, [H][H]", "type": "loss of hydrogen from the alcohol", "reaction_enthalpy_kj_per_mol": 46.0, "delta_g_kj_per_mol": 9.6}
{"reaction": "O=S(=O)(CBr)NCO + hydrogen chloride, Cl → O=S(=O)(CCl)NCO + hydrogen bromide, Br", "type": "exchange of bromine for chlorine", "reaction_enthalpy_kj_per_mol": 7.4, "delta_g_kj_per_mol": 7.8}
{"reaction": "O=S(=O)(CBr)NCO + chlorine, ClCl → O=S(=O)(CBr)NC(O)Cl + hydrogen chloride, Cl", "type": "chlorination of a saturated carbon", "reaction_enthalpy_kj_per_mol": -122.8, "delta_g_kj_per_mol": -119.6}
{"reaction": "O=S(=O)(CBr)NCO + chlorine, ClCl → O=S(=O)(NCO)C(Cl)Br + hydrogen chloride, Cl", "type": "chlorination of a saturated carbon", "reaction_enthalpy_kj_per_mol": -94.8, "delta_g_kj_per_mol": -91.7}
{"reaction": "O=S(=O)(CBr)NCO + ammonia, N → NCS(=O)(=O)NCO + hydrogen bromide, Br", "type": "exchange of bromine for amino", "reaction_enthalpy_kj_per_mol": -10.8, "delta_g_kj_per_mol": -7.6}